# Reaction enthalpies from bond strengths, computed (gas phase, 298.15 K, bond dissociation enthalpies in kcal/mol, ±0.5 kcal/mol)

CC(=O)Nc1nc(S)co1 + O → CC(=O)Nc1nc(O)co1 + S; broken C-S in CC(=O)Nc1nc(S)co1 93.6, O-H in O 118.6; formed C-O in CC(=O)Nc1nc(O)co1 118.0, S-H in S 90.9; ΔH 212.2 - 208.9 = 3.3 kcal/mol